**Bond dissociation enthalpies, calculated (gas phase, 298.15 K, from a machine-learned potential, ±0.5 kcal/mol)**

N=C(C=O)CB(O)O

bond: radicals formed, bond dissociation enthalpy (kcal/mol)
- B-O: N=C(C=O)C[B]O + [OH], 150.1
- O-H: N=C(C=O)CB([O])O + [H], 113.7
- C-B: [CH2]C(=N)C=O + O[B]O, 96.2
- N-H: [N]=C(C=O)CB(O)O + [H], 90.9
- C-H: N=C([CH]B(O)O)C=O + [H], 89.5
- C-H: N=C([C]=O)CB(O)O + [H], 88.0
- C-C: N=[C]C=O + [CH2]B(O)O, 87.1
- C-C: N=[C]CB(O)O + [CH]=O, 78.0

N=C(CB(O)O)OC(F)(F)F

- B-O: N=C(C[B]O)OC(F)(F)F + [OH], 151.0
- C-F: N=C(CB(O)O)O[C](F)F + [F], 123.7
- O-H: N=C(CB([O])O)OC(F)(F)F + [H], 117.7
- C-O: N=[C]CB(O)O + [O]C(F)(F)F, 99.7
- C-B: [CH2]C(=N)OC(F)(F)F + O[B]O, 99.6
- N-H: [N]=C(CB(O)O)OC(F)(F)F + [H], 99.4
- C-C: N=[C]OC(F)(F)F + [CH2]B(O)O, 92.7
- C-H: N=C([CH]B(O)O)OC(F)(F)F + [H], 91.2
- C-O: N=C([O])CB(O)O + F[C](F)F, 88.4